Computed bond lengths and angles (isolated molecules, atoms numbered as in the SMILES, hydrogens last)

**CC(=O)N[C@]1(F)C[C@]2(C)O[C@]2(Nc2cnc(Br)nc2Br)C1**

bond	length (Å)
C1-C2	1.507
C2=O3	1.211
C2-N4	1.379
N4-C5	1.420
C5-F6	1.413
C5-C7	1.534
C7-C8	1.512
C8-C9	1.492
C8-O10	1.454
O10-C11	1.411
C11-N12	1.420
N12-C13	1.377
C13:C14	1.398
C14:N15	1.336
N15:C16	1.318
C16-Br17	1.883
C16:N18	1.329
N18:C19	1.313
C19-Br20	1.888
C11-C21	1.514
C21-C5	1.533
C11-C8	1.477
C19:C13	1.402

angle	value (degrees)
C1-C2-O3	122.8
C1-C2-N4	114.7
O3-C2-N4	122.5
C2-N4-C5	123.4
N4-C5-F6	108.9
N4-C5-C7	116.2
N4-C5-C21	112.2
F6-C5-C7	105.6
F6-C5-C21	105.2
C7-C5-C21	108.1
C5-C7-C8	104.5
C7-C8-C9	121.8
C7-C8-O10	110.4
C7-C8-C11	108.8

**CC(=O)N[C@]1(F)C[C@@]2(C)O[C@@]2(Nc2cnc(Br)nc2Br)C1**

bond	length (Å)
C1-C2	1.505
C2=O3	1.223
C2-N4	1.355
N4-C5	1.448
C5-F6	1.383
C5-C7	1.538
C7-C8	1.505
C8-C9	1.492
C8-O10	1.451
O10-C11	1.415
C11-N12	1.419
N12-C13	1.376
C13:C14	1.400
C14:N15	1.336
N15:C16	1.318
C16-Br17	1.884
C16:N18	1.328
N18:C19	1.313
C19-Br20	1.889
C11-C21	1.506
C21-C5	1.535
C11-C8	1.473
C19:C13	1.402

angle	value (degrees)
C1-C2-O3	122.3
C1-C2-N4	116.1
O3-C2-N4	121.6
C2-N4-C5	122.9
N4-C5-F6	103.5
N4-C5-C7	113.4
N4-C5-C21	113.7
F6-C5-C7	109.1
F6-C5-C21	109.0
C7-C5-C21	107.9
C5-C7-C8	105.6
C7-C8-C9	121.3
C7-C8-O10	111.2
C7-C8-C11	108.7

**CC(=O)N[C@]1(F)CC[C@@H](C(C)(C)C)C1**

bond	length (Å)
C1-C2	1.509
C2=O3	1.212
C2-N4	1.376
N4-C5	1.425
C5-F6	1.410
C5-C7	1.518
C7-C8	1.524
C8-C9	1.541
C9-C10	1.540
C10-C11	1.529
C10-C12	1.528
C10-C13	1.529
C9-C14	1.551
C14-C5	1.524

angle	value (degrees)
C1-C2-O3	122.7
C1-C2-N4	114.3
O3-C2-N4	123.0
C2-N4-C5	123.8
N4-C5-F6	108.4
N4-C5-C7	112.5
N4-C5-C14	116.5
F6-C5-C7	106.3
F6-C5-C14	107.5
C7-C5-C14	105.1
C5-C7-C8	102.4
C7-C8-C9	103.8
C8-C9-C10	115.4
C8-C9-C14	105.3

**CC(=O)N[C@]1(F)CC[C@@H]2CCC[C@]2(CC(=O)c2ccccc2)CC1**

bond	length (Å)
C1-C2	1.511
C2=O3	1.213
C2-N4	1.376
N4-C5	1.434
C5-F6	1.407
C5-C7	1.518
C7-C8	1.529
C8-C9	1.524
C9-C10	1.532
C10-C11	1.522
C11-C12	1.525
C12-C13	1.551
C13-C14	1.535
C14-C15	1.516
C15=O16	1.216
C15-C17	1.498
C17:C18	1.397
C18:C19	1.387
C19:C20	1.393
C20:C21	1.390
C21:C22	1.391
C13-C23	1.537
C23-C24	1.529
C24-C5	1.519
C13-C9	1.572
C22:C17	1.396

angle	value (degrees)
C1-C2-O3	122.4
C1-C2-N4	113.4
O3-C2-N4	124.2
C2-N4-C5	127.1
N4-C5-F6	108.0
N4-C5-C7	113.9
N4-C5-C24	108.1
F6-C5-C7	106.2
F6-C5-C24	106.0
C7-C5-C24	114.2
C5-C7-C8	114.0
C7-C8-C9	115.2
C8-C9-C10	112.2
C8-C9-C13	117.7